**Calculated bond lengths and angles (gas phase, atoms numbered as in the SMILES, hydrogens last)**

CC(=O)CCN(C=O)CP(C)C:

bond: length (Å)
C1-C2: 1.503
C2=O3: 1.213
C2-C4: 1.516
C4-C5: 1.524
C5-N6: 1.450
N6-C7: 1.353
C7=O8: 1.217
N6-C9: 1.453
C9-P10: 1.862
P10-C11: 1.833
P10-C12: 1.835

angle: value (degrees)
C1-C2-O3: 122.3
C1-C2-C4: 115.8
O3-C2-C4: 121.9
C2-C4-C5: 114.9
C4-C5-N6: 114.4
C5-N6-C7: 120.9
C5-N6-C9: 120.0
C7-N6-C9: 119.1
N6-C7-O8: 124.9
N6-C9-P10: 113.9
C9-P10-C11: 100.7
C9-P10-C12: 97.0
C11-P10-C12: 100.0

C/C=N/CC1CCC1:

bond: length (Å)
C1-C2: 1.492
C2=N3: 1.268
N3-C4: 1.451
C4-C5: 1.512
C5-C6: 1.545
C6-C7: 1.545
C7-C8: 1.545
C8-C5: 1.545

angle: value (degrees)
C1-C2-N3: 122.0
C2-N3-C4: 117.2
N3-C4-C5: 109.9
C4-C5-C6: 118.3
C4-C5-C8: 118.2
C6-C5-C8: 88.3
C5-C6-C7: 88.2
C6-C7-C8: 88.3
C7-C8-C5: 88.2